Calculated reaction enthalpies from bond strengths (gas phase, 298.15 K, bond dissociation enthalpies in kJ/mol, ±2 kJ/mol)

COCc1cc(COC)[nH]n1 + CCl → COCc1cc(C)[nH]n1 + COCCl
Broken: C-C in COCc1cc(COC)[nH]n1 447, C-Cl in CCl 350
Formed: C-C in COCc1cc(C)[nH]n1 465, C-Cl in COCCl 349
ΔH = 797 - 814 = -17 kJ/mol

CC(O)=Cc1ccc(Cl)cc1 + Cl → CC(O)=Cc1ccc(Cl)c(Cl)c1 + [H][H]
Broken: C-H in CC(O)=Cc1ccc(Cl)cc1 478, Cl-H in Cl 431
Formed: C-Cl in CC(O)=Cc1ccc(Cl)c(Cl)c1 403, H-H in [H][H] 435
ΔH = 909 - 838 = 71 kJ/mol

CCc1cnccc1C=O + S → CS + Cc1cnccc1C=O
Broken: C-C in CCc1cnccc1C=O 321, S-H in S 380
Formed: C-S in CS 311, C-H in Cc1cnccc1C=O 373
ΔH = 701 - 684 = 17 kJ/mol